## Conformers, calculated (isolated molecules, atoms numbered as in the SMILES, hydrogens last, from a machine-learned potential, ±0.1 kcal/mol)

### FC(F)Sc1ncncc1Oc1nn[nH]n1

conformer,shape,energy above the lowest (kcal/mol)
1,F1-C2-S4-C5 162°; C2-S4-C5-N6 1°; C9-C10-O11-C12 -99°; C10-O11-C12-N13 8°,0.00
2,F1-C2-S4-C5 82°; C2-S4-C5-N6 -1°; C9-C10-O11-C12 63°; C10-O11-C12-N13 3°,0.17
3,F1-C2-S4-C5 -78°; C2-S4-C5-N6 -7°; C9-C10-O11-C12 100°; C10-O11-C12-N13 171°,0.17
4,F1-C2-S4-C5 163°; C2-S4-C5-N6 -6°; C9-C10-O11-C12 73°; C10-O11-C12-N13 -1°,0.18
5,F1-C2-S4-C5 161°; C2-S4-C5-N6 2°; C9-C10-O11-C12 -94°; C10-O11-C12-N13 -176°,0.30

### C=CCC(=O)/C=C\C=O

conformer,shape,energy above the lowest (kcal/mol)
1,C1-C2-C3-C4 -115°; C2-C3-C4-O5 -103°; C3-C4-C6-C7 161°; C6-C7-C8-O9 176°,0.00
2,C1-C2-C3-C4 -112°; C2-C3-C4-O5 120°; C3-C4-C6-C7 155°; C6-C7-C8-O9 175°,0.57
3,C1-C2-C3-C4 -18°; C2-C3-C4-O5 106°; C3-C4-C6-C7 -166°; C6-C7-C8-O9 -177°,0.79
4,C1-C2-C3-C4 -16°; C2-C3-C4-O5 112°; C3-C4-C6-C7 169°; C6-C7-C8-O9 178°,0.90

### O=CCCCF

conformer,shape,energy above the lowest (kcal/mol)
1,O1-C2-C3-C4 4°; C2-C3-C4-C5 72°; C3-C4-C5-F6 61°,0.00
2,O1-C2-C3-C4 2°; C2-C3-C4-C5 -178°; C3-C4-C5-F6 -60°,0.45
3,O1-C2-C3-C4 -2°; C2-C3-C4-C5 -71°; C3-C4-C5-F6 -175°,1.30
4,O1-C2-C3-C4 0°; C2-C3-C4-C5 179°; C3-C4-C5-F6 180°,1.50
5,O1-C2-C3-C4 -139°; C2-C3-C4-C5 66°; C3-C4-C5-F6 -63°,1.92